Deprotonation enthalpies (computed, isolated molecules, 298.15 K, from a machine-learned potential, ±0.4 kcal/mol)

CS(=O)(=O)CP

{"ion_formed": "CS(=O)(=O)[CH-]P", "atom": "C", "deprotonation_enthalpy_kcal_per_mol": 353.2}
{"ion_formed": "[CH2-]S(=O)(=O)CP", "atom": "C", "deprotonation_enthalpy_kcal_per_mol": 362.9}

CS(=O)(=O)CPCCO

{"ion_formed": "CS(=O)(=O)[CH-]PCCO", "atom": "C", "deprotonation_enthalpy_kcal_per_mol": 350.1}
{"ion_formed": "CS(=O)(=O)CPCC[O-]", "atom": "O", "deprotonation_enthalpy_kcal_per_mol": 356.6}
{"ion_formed": "[CH2-]S(=O)(=O)CPCCO", "atom": "C", "deprotonation_enthalpy_kcal_per_mol": 360.0}

CS(=O)(=O)PCCN

{"ion_formed": "[CH2-]S(=O)(=O)PCCN", "atom": "C", "deprotonation_enthalpy_kcal_per_mol": 361.8}

CS(=O)CPBr

{"ion_formed": "CS(=O)[CH-]PBr", "atom": "C", "deprotonation_enthalpy_kcal_per_mol": 337.0}

CS(=O)PCCC(=O)O

{"ion_formed": "CS(=O)PCCC(=O)[O-]", "atom": "O", "deprotonation_enthalpy_kcal_per_mol": 330.8}
{"ion_formed": "[CH2-]S(=O)PCCC(=O)O", "atom": "C", "deprotonation_enthalpy_kcal_per_mol": 352.8}
{"ion_formed": "CS(=O)PC[CH-]C(=O)O", "atom": "C", "deprotonation_enthalpy_kcal_per_mol": 355.6}

CSCPC(C)=O

{"ion_formed": "[CH2-]C(=O)PCSC", "atom": "C", "deprotonation_enthalpy_kcal_per_mol": 355.4}